Calculated enthalpies of isomers of C13H14O (gas phase, 298.15 K, machine-learned potential, ±1 kJ/mol):

isomer: ΔH relative to the lowest isomer listed (kJ/mol)
CC#Cc1cccc(/C=C/COC)c1: 0.0
CC#Cc1cccc(/C=C\COC)c1: 6.7